Geometry, calculated (isolated molecules, Å, at the energy minimum)

**CC[C@@H]1CCC[C@](C/C=N\O)(C(C)=O)N1, C11H20N2O2**

35
CC[C@@H]1CCC[C@](C/C=N\O)(C(C)=O)N1 C11H20N2O2
C 2.09 -0.32 -3.60
C 1.31 0.56 -2.63
C 0.71 -0.20 -1.46
C -0.28 -1.28 -1.89
C -0.93 -1.93 -0.67
C -1.60 -0.88 0.19
C -0.63 0.26 0.59
C 0.35 -0.23 1.67
C 1.22 0.89 2.15
N 1.55 1.15 3.36
O 0.99 0.23 4.26
C -1.51 1.40 1.11
C -2.06 1.28 2.51
O -1.78 2.34 0.40
N 0.12 0.78 -0.55
H 1.45 -1.04 -4.10
H 2.57 0.29 -4.37
H 2.87 -0.87 -3.08
H 1.95 1.34 -2.23
H 0.50 1.07 -3.16
H 1.53 -0.70 -0.93
H -1.06 -0.82 -2.51
H 0.22 -2.04 -2.50
H -1.66 -2.68 -0.98
H -0.16 -2.46 -0.10
H -2.43 -0.43 -0.37
H -2.03 -1.33 1.09
H -0.19 -0.67 2.51
H 0.98 -1.01 1.25
H 1.63 1.57 1.42
H 1.32 0.56 5.10
H -2.51 0.30 2.67
H -2.80 2.06 2.66
H -1.26 1.40 3.24
H -0.46 1.44 -1.04

Rotational constants (GHz): 0.851, 0.377, 0.340

**O=C1OC[C@@H](CCO)[C@@H]1c1ccc(Cl)cc1, C12H13ClO3**

29
O=C1OC[C@@H](CCO)[C@@H]1c1ccc(Cl)cc1 C12H13ClO3
O 2.43 1.49 1.84
C 1.80 1.47 0.82
O 1.63 2.56 0.05
C 0.83 2.25 -1.10
C 0.06 0.98 -0.72
C -0.41 0.12 -1.88
C -1.52 0.75 -2.70
O -1.01 1.93 -3.30
C 1.09 0.29 0.17
C 0.54 -0.72 1.13
C -0.19 -0.32 2.26
C -0.74 -1.25 3.12
C -0.56 -2.61 2.86
Cl -1.23 -3.78 3.94
C 0.16 -3.03 1.76
C 0.71 -2.08 0.90
H 0.19 3.10 -1.31
H 1.48 2.08 -1.96
H -0.80 1.26 -0.10
H 0.43 -0.10 -2.54
H -0.78 -0.83 -1.48
H -2.37 0.98 -2.05
H -1.86 0.04 -3.46
H -1.70 2.32 -3.84
H 1.84 -0.19 -0.47
H -0.31 0.73 2.47
H -1.29 -0.94 3.99
H 0.30 -4.09 1.57
H 1.28 -2.41 0.04

Rotational constants (GHz): 0.812, 0.239, 0.200

**Nc1nc(C(=O)O)cs1, C4H4N2O2S**

13
Nc1nc(C(=O)O)cs1 C4H4N2O2S
N 1.81 -1.86 0.63
C 1.05 -0.72 0.52
N 0.02 -0.61 -0.25
C -0.57 0.63 -0.08
C -1.78 0.96 -0.89
O -2.35 2.02 -0.82
O -2.17 -0.02 -1.71
C 0.01 1.46 0.82
S 1.37 0.67 1.52
H 1.69 -2.49 -0.14
H 2.77 -1.73 0.90
H -1.56 -0.76 -1.58
H -0.29 2.45 1.09

Rotational constants (GHz): 3.027, 0.986, 0.744

**C[Si](C)(C)c1c(SCc2cc(O)nc(Cl)c2)cnc2ccoc12, C16H17ClN2O2SSi**

40
C[Si](C)(C)c1c(SCc2cc(O)nc(Cl)c2)cnc2ccoc12 C16H17ClN2O2SSi
C 0.66 2.93 1.62
Si 1.18 1.60 0.43
C 3.04 1.68 0.26
C 0.32 1.89 -1.20
C 0.73 -0.11 1.14
C 1.15 -1.34 0.60
S 1.98 -1.44 -0.97
C 0.71 -2.33 -1.93
C -0.52 -1.51 -2.16
C -0.68 -0.78 -3.33
C -1.81 0.02 -3.45
O -1.98 0.73 -4.58
N -2.75 0.14 -2.51
C -2.58 -0.57 -1.41
Cl -3.79 -0.40 -0.19
C -1.51 -1.42 -1.17
C 0.88 -2.56 1.24
N 0.18 -2.69 2.36
C -0.27 -1.54 2.87
C -1.06 -1.29 4.05
C -1.21 0.05 4.10
O -0.57 0.69 3.07
C 0.00 -0.29 2.31
H 1.10 2.80 2.61
H -0.43 2.98 1.74
H 1.00 3.90 1.23
H 3.42 0.97 -0.47
H 3.52 1.49 1.22
H 3.33 2.68 -0.07
H -0.75 1.74 -1.12
H 0.49 2.93 -1.51
H 0.70 1.24 -1.98
H 1.19 -2.57 -2.87
H 0.47 -3.26 -1.41
H 0.05 -0.81 -4.12
H -2.81 1.22 -4.47
H -1.45 -1.97 -0.25
H 1.27 -3.47 0.81
H -1.46 -2.02 4.73
H -1.72 0.69 4.79

Rotational constants (GHz): 0.270, 0.184, 0.164

**[C-]#[N+]CCO, C3H5NO**

10
[C-]#[N+]CCO C3H5NO
C -0.82 -1.39 1.95
N -0.21 -1.11 0.99
C 0.48 -0.68 -0.18
C 0.24 0.81 -0.40
O -1.12 1.10 -0.62
H 0.09 -1.24 -1.03
H 1.54 -0.88 -0.06
H 0.64 1.37 0.45
H 0.77 1.12 -1.29
H -1.60 0.90 0.19

Rotational constants (GHz): 10.964, 3.691, 3.007

**CN(O)c1nnns1, C2H4N4OS**

12
CN(O)c1nnns1 C2H4N4OS
C 0.04 1.19 1.18
N -0.03 -0.21 0.75
O 1.12 -0.92 1.19
C -0.20 -0.42 -0.60
N -0.95 0.35 -1.35
N -1.01 -0.14 -2.62
N -0.35 -1.20 -2.84
S 0.45 -1.74 -1.45
H 0.02 1.21 2.26
H -0.83 1.70 0.78
H 0.95 1.66 0.82
H 0.77 -1.49 1.89

Rotational constants (GHz): 3.661, 1.519, 1.099